Distorted molecules, calculated forces (eV/Å, ±0.009) and positions (Å). Atoms in the order of the SMILES, hydrogens last

C[S@@](=O)[C@H](C=O)/C=C\[C@@H]1CO1:

Energy above the relaxed shape: 5.48 eV

21
forces, positions
C -0.59 2.59 -14.68 -1.29 2.18 -0.35
S 0.07 -3.78 8.12 -1.03 0.64 -1.10
O -0.42 1.02 -6.58 -1.20 0.52 -2.47
C 1.66 -0.04 4.40 0.76 0.36 -0.62
C -1.03 5.96 -0.13 1.64 1.11 -1.48
O 0.07 -3.87 0.05 1.82 2.38 -1.32
C -5.59 3.10 13.02 1.12 -1.15 -0.59
C 5.45 -1.27 -11.93 0.80 -1.99 0.60
C -1.74 3.17 4.49 0.26 -1.74 1.80
C 4.00 1.13 -0.98 -1.22 -1.57 1.94
O -1.82 -3.40 -0.08 -0.27 -0.33 1.98
H 0.34 -0.45 0.76 -2.27 2.53 -0.75
H -1.06 -0.50 1.88 -0.57 2.83 -1.03
H 1.86 0.51 10.89 -1.14 2.25 0.53
H -1.17 -1.36 -2.83 0.97 0.86 0.50
H 1.00 -1.09 -1.60 1.77 0.78 -2.46
H 3.11 -4.01 -8.42 1.37 -1.41 -1.43
H -1.45 2.00 1.61 1.27 -3.05 0.27
H -1.14 -0.25 0.13 0.98 -1.98 2.61
H -1.29 -0.04 2.14 -1.51 -1.95 2.85
H -0.24 0.57 -0.25 -1.79 -1.77 1.06

CC(=O)/C=C/[C@@H]1C[C@H]1OC(C)=O:

Energy above the relaxed shape: 11.78 eV

24
forces, positions
C -8.84 1.59 7.39 -2.34 -2.36 1.73
C -4.61 -2.90 -3.78 -2.95 -1.81 0.56
O 6.92 4.46 3.00 -4.16 -2.48 -0.03
C -4.16 0.59 -3.37 -2.09 -0.77 -0.08
C -2.69 -0.71 -3.15 -1.11 -0.08 0.47
C -2.03 4.05 -0.13 -0.23 0.82 -0.09
C 8.03 5.17 4.95 -0.66 1.23 -1.53
C -2.56 28.16 8.31 0.64 0.30 -1.08
O -3.12 -0.62 -3.04 1.84 1.35 -0.96
C -2.66 -11.27 4.09 2.81 0.96 -0.26
C 6.50 -1.53 4.77 4.02 1.56 -0.44
O 0.34 5.27 -2.83 2.70 -0.20 0.45
H 7.46 -3.21 -1.11 -1.55 -2.86 1.64
H 0.37 1.41 -1.73 -2.96 -3.21 2.27
H 0.86 -0.89 -2.96 -2.39 -1.69 2.76
H 0.08 -0.69 0.14 -2.49 -0.35 -1.02
H 2.47 -2.84 8.37 -0.97 -0.49 1.28
H -0.05 -2.68 -1.40 0.02 1.80 0.54
H -4.64 -3.20 -4.03 -1.25 0.90 -2.19
H 0.06 -3.08 0.07 -0.48 2.41 -1.67
H 4.27 -22.76 -9.04 0.76 -0.42 -1.39
H 0.13 4.77 0.13 3.81 2.52 -0.29
H -2.38 1.24 -2.95 4.78 1.18 0.56
H 0.26 -0.31 -1.70 4.62 1.35 -1.26

F[C@@H]1CCO1:

Energy above the relaxed shape: 5.09 eV

10
forces, positions
F -1.53 0.05 0.90 0.74 0.74 -1.87
C 7.86 -1.67 -3.85 -0.48 0.55 -0.67
C -7.43 7.45 5.27 0.47 0.43 0.41
C 0.48 -14.47 2.57 -0.07 -0.79 0.42
O -0.33 -1.96 2.11 -0.86 -0.67 -0.80
H -5.36 6.79 -2.82 -1.07 1.15 -1.05
H 5.64 1.52 -0.43 1.38 0.72 0.46
H 2.01 -1.90 -2.13 -0.18 1.17 1.36
H -0.29 2.14 -0.48 -0.62 -1.40 1.22
H -1.06 2.04 -1.14 0.72 -1.72 0.41

C=CC[C@@H]1CC[C@@H]1C=C:

Energy above the relaxed shape: 1.57 eV

23
forces, positions
C 1.25 0.48 2.59 -3.21 -0.63 0.95
C 2.03 -0.73 2.59 -2.15 -0.10 0.34
C -1.96 2.41 -2.94 -0.85 0.30 1.14
C 0.32 1.59 -2.37 0.36 -0.49 0.82
C -0.38 -2.95 -3.26 1.73 -0.02 1.33
C -0.42 2.93 -0.19 2.35 -0.55 -0.05
C 0.40 -0.40 4.52 0.96 -0.42 -0.80
C -2.40 -5.45 -4.66 0.77 0.89 -1.39
C -0.24 1.52 0.08 0.22 0.94 -2.63
H -1.54 -0.56 -0.72 -4.01 -0.98 0.38
H 0.10 0.25 -2.46 -3.27 -0.73 2.12
H -0.35 0.13 -1.09 -1.99 -0.10 -0.70
H -0.12 -0.15 1.34 -1.09 0.38 2.17
H 0.27 -1.00 0.75 -0.72 1.37 0.76
H 0.12 -2.06 0.40 0.13 -1.49 1.01
H 0.74 -0.36 1.42 2.05 -0.49 2.21
H 0.25 2.76 0.43 1.74 1.00 1.33
H 0.58 -2.45 0.32 2.62 -1.54 0.02
H -0.73 -0.21 0.62 3.20 -0.01 -0.54
H -0.05 0.10 -0.68 0.64 -1.30 -1.33
H 1.59 4.65 2.74 1.00 1.71 -0.94
H 0.06 -0.50 0.14 0.07 1.93 -3.09
H 0.46 -0.01 0.44 -0.19 0.11 -3.20

CC(=O)OCC(=C=O)[C@@H]1CO1:

Energy above the relaxed shape: 0.21 eV

19
forces, positions
C -1.04 -0.41 -0.69 -0.56 -1.30 3.07
C -1.84 0.05 0.61 -0.94 -0.93 1.65
O 1.20 -0.36 0.31 -1.96 -0.33 1.34
O 0.38 0.12 0.18 -0.09 -1.42 0.75
C 1.53 -0.69 -0.66 -0.42 -1.05 -0.59
C 0.91 -1.03 -0.24 -0.11 0.38 -0.90
C 0.52 -0.17 -0.31 -1.04 1.29 -0.80
O -1.09 1.05 0.20 -1.80 2.14 -0.79
C -0.50 -0.84 -0.63 1.27 0.78 -1.32
C 0.33 1.00 -0.90 1.50 1.83 -2.27
O -0.47 0.15 1.26 1.66 0.50 -2.75
H 0.19 -0.04 -0.20 -1.37 -1.03 3.75
H 1.09 0.63 0.46 0.33 -0.79 3.31
H -0.08 0.10 -0.01 -0.35 -2.37 3.12
H -0.60 -0.06 -0.18 -1.45 -1.30 -0.77
H -0.72 0.79 0.28 0.25 -1.73 -1.18
H 0.19 0.02 0.17 2.06 0.49 -0.66
H 0.35 -0.19 0.40 0.66 2.36 -2.73
H -0.36 -0.14 -0.04 2.43 2.41 -2.21

O=CC/C=C/CC(=O)O:

Energy above the relaxed shape: 1.35 eV

17
forces, positions
O -0.13 1.14 -0.34 2.81 1.19 1.65
C -0.32 -4.28 0.30 1.87 1.92 1.92
C 3.43 0.77 -2.63 0.47 1.66 1.34
C -1.00 2.56 1.06 0.60 0.59 0.20
C 1.29 0.44 0.75 -0.30 -0.39 0.11
C -3.35 -1.11 2.94 -0.21 -1.35 -1.02
C 3.05 -3.56 -1.73 -1.59 -1.43 -1.62
O -2.91 1.68 0.72 -2.56 -1.02 -1.15
O -1.85 1.68 -1.00 -1.56 -2.37 -2.68
H 0.15 1.76 0.97 1.93 2.50 2.79
H -1.43 -0.70 -0.22 0.43 2.71 0.94
H -0.91 -0.01 0.92 -0.24 1.44 2.08
H -0.52 -0.85 0.49 1.32 0.92 -0.58
H 0.32 0.08 -0.83 -0.99 -0.56 0.96
H -0.22 -0.12 -0.30 0.02 -2.33 -0.60
H 2.63 1.00 -2.68 0.53 -1.13 -1.65
H 1.76 -0.46 1.60 -2.39 -2.23 -3.25